## Conformers of NCCC(=O)O/N=C/[N+](=O)[O-] (calculated, isolated molecules, atoms numbered as in the SMILES, hydrogens last, from a machine-learned potential, ±0.004 eV)

conformer	shape	energy above the lowest (eV)
1	H12-N1-C2-C3 -77°; N1-C2-C3-C4 66°; C2-C3-C4-O5 3°; C3-C4-O6-N7 -2°; C4-O6-N7-C8 180°	0.000
2	H12-N1-C2-C3 76°; N1-C2-C3-C4 -65°; C2-C3-C4-O5 -6°; C3-C4-O6-N7 180°; C4-O6-N7-C8 179°	0.010
3	H12-N1-C2-C3 62°; N1-C2-C3-C4 -66°; C2-C3-C4-O5 -2°; C3-C4-O6-N7 0°; C4-O6-N7-C8 179°	0.035
4	H12-N1-C2-C3 -61°; N1-C2-C3-C4 64°; C2-C3-C4-O5 3°; C3-C4-O6-N7 176°; C4-O6-N7-C8 173°	0.050